Reaction enthalpies from bond strengths (computed, isolated molecules, 298.15 K, bond dissociation enthalpies in kcal/mol, from a machine-learned potential, ±0.6 kcal/mol)

CCc1ccc2cc(C(C)(C)C)oc2c1 + Br (hydrogen bromide) → CCBr (bromoethane) + CC(C)(C)c1cc2ccccc2o1; broken C-C in CCc1ccc2cc(C(C)(C)C)oc2c1 102.3, Br-H in Br (hydrogen bromide) 87.2; formed C-Br in CCBr (bromoethane) 70.9, C-H in CC(C)(C)c1cc2ccccc2o1 113.0; ΔH 189.5 - 183.9 = 5.6 kcal/mol

CC(=O)OCC(=O)NCCc1ccccc1 + C (methane) → CCNC(=O)COC(C)=O + Cc1ccccc1 (toluene); broken C-C in CC(=O)OCC(=O)NCCc1ccccc1 72.7, C-H in C (methane) 104.7; formed C-C in CCNC(=O)COC(C)=O 83.6, C-H in Cc1ccccc1 (toluene) 89.5; ΔH 177.4 - 173.1 = 4.3 kcal/mol

C=CCOC=CF + C (methane) → C=CCOC + C=CF; broken O-C in C=CCOC=CF 99.0, C-H in C (methane) 104.7; formed O-C in C=CCOC 83.9, C-H in C=CF 115.2; ΔH 203.7 - 199.1 = 4.6 kcal/mol